Bond lengths and angles, computed (gas phase, atoms numbered as in the SMILES, hydrogens last)

C#CCCCCCCN

| bond | length (Å) |
| --- | --- |
| C1#C2 | 1.206 |
| C2-C3 | 1.463 |
| C3-C4 | 1.535 |
| C4-C5 | 1.524 |
| C5-C6 | 1.523 |
| C6-C7 | 1.525 |
| C7-C8 | 1.530 |
| C8-N9 | 1.459 |
| C1-H10 | 1.062 |
| C3-H11 | 1.090 |
| C3-H12 | 1.091 |
| C4-H13 | 1.091 |
| C4-H14 | 1.092 |
| C5-H15 | 1.091 |
| C5-H16 | 1.093 |
| C6-H17 | 1.093 |
| C6-H18 | 1.093 |
| C7-H19 | 1.093 |
| C7-H20 | 1.094 |
| C8-H21 | 1.090 |
| C8-H22 | 1.091 |
| N9-H23 | 1.013 |
| N9-H24 | 1.012 |

| angle | value (degrees) |
| --- | --- |
| C1-C2-C3 | 178.0 |
| C2-C3-C4 | 112.8 |
| C3-C4-C5 | 113.6 |
| C4-C5-C6 | 113.7 |
| C5-C6-C7 | 113.4 |
| C6-C7-C8 | 114.1 |
| C7-C8-N9 | 116.2 |

CCO[C@H]1CCCC[C@@H](Cl)C1

| bond | length (Å) |
| --- | --- |
| C1-C2 | 1.509 |
| C2-O3 | 1.415 |
| O3-C4 | 1.420 |
| C4-C5 | 1.520 |
| C5-C6 | 1.528 |
| C6-C7 | 1.526 |
| C7-C8 | 1.527 |
| C8-C9 | 1.523 |
| C9-Cl10 | 1.808 |
| C9-C11 | 1.524 |
| C11-C4 | 1.535 |
| C1-H12 | 1.089 |
| C1-H13 | 1.088 |
| C1-H14 | 1.088 |
| C2-H15 | 1.097 |
| C2-H16 | 1.094 |
| C4-H17 | 1.098 |
| C5-H18 | 1.093 |
| C5-H19 | 1.090 |
| C6-H20 | 1.093 |
| C6-H21 | 1.091 |
| C7-H22 | 1.094 |
| C7-H23 | 1.092 |
| C8-H24 | 1.093 |
| C8-H25 | 1.090 |
| C9-H26 | 1.089 |
| C11-H27 | 1.088 |
| C11-H28 | 1.092 |

| angle | value (degrees) |
| --- | --- |
| C1-C2-O3 | 107.9 |
| C2-O3-C4 | 114.0 |
| O3-C4-C5 | 106.2 |
| O3-C4-C11 | 110.1 |
| C5-C4-C11 | 115.4 |
| C4-C5-C6 | 115.2 |
| C5-C6-C7 | 112.7 |
| C6-C7-C8 | 116.1 |
| C7-C8-C9 | 115.2 |
| C8-C9-Cl10 | 107.4 |
| C8-C9-C11 | 113.7 |
| Cl10-C9-C11 | 108.3 |
| C9-C11-C4 | 115.2 |